Computed proton affinities (gas phase, 298.15 K, machine-learned potential, ±2 kJ/mol):

CSc1cccc2ccc(S)cc12

ion formed	atom	proton affinity (kJ/mol)
C[SH+]c1cccc2ccc(S)cc12	S	854
CSc1cccc2ccc([SH2+])cc12	S	809

CC(=O)Nc1cccc(C=CCS)c1

ion formed	atom	proton affinity (kJ/mol)
CC(=[OH+])Nc1cccc(C=CCS)c1	O	901
CC(=O)Nc1cccc(C=CC[SH2+])c1	S	823

CC(=O)CC(CO)C(=O)NCc1ccccc1

ion formed	atom	proton affinity (kJ/mol)
CC(=O)CC(CO)C(=[OH+])NCc1ccccc1	O	942

OCC1CN1

ion formed	atom	proton affinity (kJ/mol)
OCC1C[NH2+]1	N	932

CN1CCC(C(C)(C)C)C1

ion formed	atom	proton affinity (kJ/mol)
C[NH+]1CCC(C(C)(C)C)C1	N	976

CC(=O)Oc1c[nH]c(CO)n1

ion formed	atom	proton affinity (kJ/mol)
CC(=O)Oc1c[nH]c(CO)[nH+]1	N	960